Isomers of C15H31N3O2S, computed (gas phase, 298.15 K, machine-learned potential, ±0.04 eV)

isomer	relative enthalpy (eV)
CC(C)[C@H]1CC[C@H](N(O)C[C@@H]2CCCC[C@H](NO)S2)NC1	1.192
C[C@H](C[C@H]1CCOCCC[C@H]1CN)[C@@H]1CCS[C@@H](NN)O1	0.000